Proton affinities of CC(C)CN=CCN (computed, isolated molecules, 298.15 K, from a machine-learned potential, ±0.5 kcal/mol):

ion formed	atom	proton affinity (kcal/mol)
CC(C)C[NH+]=CCN	N	233.9
CC(C)CN=CC[NH3+]	N	225.9